**Vibrations (calculated, isolated molecules, harmonic)**

C=C(/C=C/CCO)CF, C7H11FO:

Harmonic vibrations (cm^-1): 37, 64, 103, 141, 166, 207, 250, 323, 347, 388, 442, 487, 520, 643, 715, 830, 883, 891, 927, 933, 983, 997, 1025, 1042, 1053, 1093, 1133, 1207, 1226, 1270, 1317, 1336, 1361, 1368, 1385, 1410, 1429, 1460, 1480, 1517, 1519, 1663, 1707, 3007, 3035, 3058, 3092, 3108, 3121, 3142, 3149, 3153, 3241, 3806
Zero-point energy: 106.1 kcal/mol
Entropy at 298.15 K (vibrations below 60 cm^-1 counted as 60): 415.8 J/(mol K)
Rotational constants (GHz): 2.581, 0.806, 0.734

CC(=O)c1cc(N(C)C)cc(S(C)(=O)=O)c1, C11H15NO3S:

Harmonic vibrations (cm^-1): 30, 45, 59, 78, 112, 131, 134, 160, 166, 174, 204, 214, 255, 274, 283, 292, 321, 332, 369, 444, 449, 475, 499, 537, 552, 567, 604, 615, 643, 696, 768, 845, 848, 884, 891, 920, 969, 975, 978, 997, 1031, 1047, 1088, 1126, 1136, 1141, 1157, 1186, 1204, 1266, 1282, 1320, 1350, 1360, 1378, 1386, 1397, 1451, 1459, 1463, 1474, 1477, 1480, 1487, 1497, 1498, 1515, 1520, 1540, 1620, 1646, 1748, 2996, 3001, 3048, 3060, 3090, 3094, 3119, 3141, 3150, 3166, 3168, 3176, 3222, 3227, 3229
Zero-point energy: 156.4 kcal/mol
Entropy at 298.15 K (vibrations below 60 cm^-1 counted as 60): 551.3 J/(mol K)
Rotational constants (GHz): 0.524, 0.386, 0.235

CC(C)c1ccnc(C2CC2)n1, C10H14N2:

Harmonic vibrations (cm^-1): 31, 69, 110, 120, 148, 226, 232, 269, 289, 310, 338, 412, 466, 481, 580, 608, 709, 718, 793, 815, 842, 853, 862, 919, 925, 936, 960, 980, 1006, 1007, 1055, 1079, 1087, 1116, 1137, 1138, 1140, 1184, 1212, 1219, 1222, 1246, 1267, 1349, 1381, 1397, 1404, 1414, 1460, 1460, 1485, 1492, 1498, 1506, 1509, 1522, 1612, 1623, 3037, 3039, 3044, 3114, 3117, 3123, 3127, 3150, 3152, 3171, 3208, 3210, 3241, 3254
Zero-point energy: 140.4 kcal/mol
Entropy at 298.15 K (vibrations below 60 cm^-1 counted as 60): 441.4 J/(mol K)
Rotational constants (GHz): 1.312, 0.749, 0.553

NCC1C=CC=C1, C6H9N:

Harmonic vibrations (cm^-1): 122, 134, 214, 317, 345, 548, 609, 709, 721, 811, 838, 874, 876, 907, 948, 953, 994, 1018, 1030, 1098, 1108, 1150, 1163, 1238, 1287, 1334, 1378, 1404, 1416, 1498, 1554, 1625, 1672, 3011, 3047, 3091, 3202, 3208, 3223, 3233, 3500, 3579
Zero-point energy: 87.2 kcal/mol
Entropy at 298.15 K (vibrations below 60 cm^-1 counted as 60): 336.4 J/(mol K)
Rotational constants (GHz): 4.790, 2.241, 2.069